Conformers, computed (isolated molecules, atoms numbered as in the SMILES, hydrogens last, from a machine-learned potential, ±0.4 kJ/mol):

C#C[C@@H](CC)C(=O)NCF:

{"conformer": "1", "shape": "C2-C3-C4-C5 63°; C2-C3-C6-O7 178°; C3-C6-N8-C9 -173°; C6-N8-C9-F10 90°", "delta_e_kj_per_mol": 0.0}
{"conformer": "2", "shape": "C2-C3-C4-C5 -62°; C2-C3-C6-O7 178°; C3-C6-N8-C9 174°; C6-N8-C9-F10 -90°", "delta_e_kj_per_mol": 1.7}
{"conformer": "3", "shape": "C2-C3-C4-C5 -171°; C2-C3-C6-O7 154°; C3-C6-N8-C9 -171°; C6-N8-C9-F10 93°", "delta_e_kj_per_mol": 5.3}
{"conformer": "4", "shape": "C2-C3-C4-C5 -156°; C2-C3-C6-O7 -153°; C3-C6-N8-C9 172°; C6-N8-C9-F10 -94°", "delta_e_kj_per_mol": 9.6}
{"conformer": "5", "shape": "C2-C3-C4-C5 51°; C2-C3-C6-O7 -119°; C3-C6-N8-C9 15°; C6-N8-C9-F10 74°", "delta_e_kj_per_mol": 16.6}

C=CCC/C(=N/O)c1ccc(C)cc1:

{"conformer": "1", "shape": "C1-C2-C3-C4 120°; C2-C3-C4-C5 -60°; C3-C4-C5-N6 119°; C5-N6-O7-H22 -178°; C4-C5-C8-C9 128°", "delta_e_kj_per_mol": 0.0}
{"conformer": "2", "shape": "C1-C2-C3-C4 121°; C2-C3-C4-C5 -60°; C3-C4-C5-N6 119°; C5-N6-O7-H22 -178°; C4-C5-C8-C9 125°", "delta_e_kj_per_mol": 0.3}
{"conformer": "3", "shape": "C1-C2-C3-C4 120°; C2-C3-C4-C5 63°; C3-C4-C5-N6 -116°; C5-N6-O7-H22 177°; C4-C5-C8-C9 50°", "delta_e_kj_per_mol": 2.8}
{"conformer": "4", "shape": "C1-C2-C3-C4 6°; C2-C3-C4-C5 67°; C3-C4-C5-N6 -127°; C5-N6-O7-H22 177°; C4-C5-C8-C9 -127°", "delta_e_kj_per_mol": 3.1}
{"conformer": "5", "shape": "C1-C2-C3-C4 0°; C2-C3-C4-C5 179°; C3-C4-C5-N6 115°; C5-N6-O7-H22 -177°; C4-C5-C8-C9 131°", "delta_e_kj_per_mol": 3.1}

CC(=O)O[C@@H]1C[C@H](N(C)C)CO1:

{"conformer": "1", "shape": "C1-C2-O4-C5 -178°; C2-O4-C5-C6 -78°; C6-C7-N8-C9 65°", "delta_e_kj_per_mol": 0.0}
{"conformer": "2", "shape": "C1-C2-O4-C5 -176°; C2-O4-C5-C6 -163°; C6-C7-N8-C9 -174°", "delta_e_kj_per_mol": 0.2}
{"conformer": "3", "shape": "C1-C2-O4-C5 -174°; C2-O4-C5-C6 -160°; C6-C7-N8-C9 -62°", "delta_e_kj_per_mol": 7.7}
{"conformer": "4", "shape": "C1-C2-O4-C5 -176°; C2-O4-C5-C6 -164°; C6-C7-N8-C9 49°", "delta_e_kj_per_mol": 10.8}

C[C@@H](CC(F)F)OC(=O)Cc1ccc(N)cc1:

{"conformer": "1", "shape": "C1-C2-C3-C4 67°; C2-C3-C4-F5 -70°; C1-C2-O7-C8 160°; C2-O7-C8-O9 -9°; O7-C8-C10-C11 -70°", "delta_e_kj_per_mol": 0.0}
{"conformer": "2", "shape": "C1-C2-C3-C4 -179°; C2-C3-C4-F5 179°; C1-C2-O7-C8 78°; C2-O7-C8-O9 6°; O7-C8-C10-C11 80°", "delta_e_kj_per_mol": 2.4}
{"conformer": "3", "shape": "C1-C2-C3-C4 180°; C2-C3-C4-F5 168°; C1-C2-O7-C8 144°; C2-O7-C8-O9 0°; O7-C8-C10-C11 80°", "delta_e_kj_per_mol": 5.8}
{"conformer": "4", "shape": "C1-C2-C3-C4 -178°; C2-C3-C4-F5 -180°; C1-C2-O7-C8 80°; C2-O7-C8-O9 1°; O7-C8-C10-C11 -146°", "delta_e_kj_per_mol": 6.4}
{"conformer": "5", "shape": "C1-C2-C3-C4 -60°; C2-C3-C4-F5 -58°; C1-C2-O7-C8 79°; C2-O7-C8-O9 5°; O7-C8-C10-C11 83°", "delta_e_kj_per_mol": 8.2}

C[S@@](=O)CC(=O)/C=C(/O)C#N:

{"conformer": "1", "shape": "C1-S2-C4-C5 -52°; S2-C4-C5-O6 106°; C4-C5-C7-C8 -172°; C7-C8-O9-H18 -180°", "delta_e_kj_per_mol": 0.0}
{"conformer": "2", "shape": "C1-S2-C4-C5 -56°; S2-C4-C5-O6 103°; C4-C5-C7-C8 -175°; C7-C8-O9-H18 -180°", "delta_e_kj_per_mol": 0.1}
{"conformer": "3", "shape": "C1-S2-C4-C5 -50°; S2-C4-C5-O6 111°; C4-C5-C7-C8 -173°; C7-C8-O9-H18 2°", "delta_e_kj_per_mol": 1.0}
{"conformer": "4", "shape": "C1-S2-C4-C5 177°; S2-C4-C5-O6 -113°; C4-C5-C7-C8 175°; C7-C8-O9-H18 -180°", "delta_e_kj_per_mol": 5.2}

C[S@@](=O)CC(=O)/C=C(\O)C#N:

{"conformer": "1", "shape": "C1-S2-C4-C5 -51°; S2-C4-C5-O6 109°; C4-C5-C7-C8 179°; C7-C8-O9-H18 -1°; hydrogen bond O9-H···O6 1.68 Å", "delta_e_kj_per_mol": 0.0}
{"conformer": "2", "shape": "C1-S2-C4-C5 177°; S2-C4-C5-O6 -114°; C4-C5-C7-C8 179°; C7-C8-O9-H18 1°; hydrogen bond O9-H···O6 1.69 Å", "delta_e_kj_per_mol": 4.5}
{"conformer": "3", "shape": "C1-S2-C4-C5 75°; S2-C4-C5-O6 -93°; C4-C5-C7-C8 -178°; C7-C8-O9-H18 0°; hydrogen bond O9-H···O6 1.68 Å", "delta_e_kj_per_mol": 6.2}
{"conformer": "4", "shape": "C1-S2-C4-C5 -51°; S2-C4-C5-O6 88°; C4-C5-C7-C8 18°; C7-C8-O9-H18 31°; hydrogen bond O9-H···O3 1.59 Å", "delta_e_kj_per_mol": 6.9}
{"conformer": "5", "shape": "C1-S2-C4-C5 -174°; S2-C4-C5-O6 124°; C4-C5-C7-C8 -180°; C7-C8-O9-H18 0°; hydrogen bond O9-H···O6 1.69 Å", "delta_e_kj_per_mol": 10.4}